# Calculated isomers (isolated molecules, 298.15 K)

## C6H6F3NO2 (±0.5 kcal/mol)

isomer	ΔH relative to the lowest isomer listed (kcal/mol)
N#CC[C@H](C=O)COC(F)(F)F	27.5
O=C1NC(=O)[C@H](C(F)F)[C@H]1CF	0.0

## C5H10N2O3S (±0.2 kcal/mol)

isomer	ΔH relative to the lowest isomer listed (kcal/mol)
CC(=O)NC/N=C\S(C)(=O)=O	1.2
CC(=O)NC/N=C/S(C)(=O)=O	0.0

## C7H7F2N (±0.5 kcal/mol)

isomer	ΔH relative to the lowest isomer listed (kcal/mol)
C#CC/C=C/C=N/C(F)F	65.3
CC#C/C=C/C=N/C(F)F	58.8
C#CC[C@H](C#N)CC(F)F	48.6
N#CC[C@H]1C=C(C(F)F)C1	43.9
NCc1cccc(F)c1F	15.2
Cc1cnccc1C(F)F	7.1
FC(F)Cc1ccncc1	5.6
Nc1ccccc1C(F)F	0.0

## C3H7BN6O3 (±0.2 kcal/mol)

isomer	ΔH relative to the lowest isomer listed (kcal/mol)
NNc1ncnn1/C=N\OB(O)O	6.1
NNc1ncnn1/C=N/OB(O)O	0.0

## C10H15ClO2Si (±0.6 kcal/mol)

isomer	ΔH relative to the lowest isomer listed (kcal/mol)
COC([SiH3])(Cc1ccc(Cl)cc1)OC	8.6
COC(C[SiH3])(OC)c1ccc(Cl)cc1	0.0

## C3H8FN3O (±0.4 kcal/mol)

isomer	ΔH relative to the lowest isomer listed (kcal/mol)
NC(N)C(=O)NCF	3.7
NCNC(=O)[C@H](N)F	3.5
NCNC(=O)NCF	0.0

## C4H13PSSi (±0.3 kcal/mol)

isomer	ΔH relative to the lowest isomer listed (kcal/mol)
CP(C)CSC[SiH3]	38.9
CSC[SiH2]P(C)C	33.0
CS[SiH2]CP(C)C	14.8
C[Si](C)(C)C[P@H]S	0.0

## C9H13F3O2S (±0.2 kcal/mol)

isomer	ΔH relative to the lowest isomer listed (kcal/mol)
O[C@]12CCCO[C@]1(C(F)(F)F)CCCS2	3.3
O[C@]12CCCO[C@@]1(C(F)(F)F)CCCS2	0.0